Proton affinities, calculated (gas phase, 298.15 K, machine-learned potential, ±0.02 eV)

O=C(OCF)OCC1CCC1:

ion formed: atom; proton affinity (eV)
[OH+]=C(OCF)OCC1CCC1: O; 8.510
O=C(OCF)[OH+]CC1CCC1: O; 7.680
O=C(OCC1CCC1)[OH+]CF: O; 7.523

O=C(OCF)OCc1ccc([N+](=O)[O-])cc1:

O=[N+]([O-])c1ccc(COC(=[OH+])OCF)cc1: O; 8.223
O=C(OCF)[OH+]Cc1ccc([N+](=O)[O-])cc1: O; 7.415
O=C(OCc1ccc([N+](=O)[O-])cc1)[OH+]CF: O; 7.294

O=C(OCS)OCB(O)O:

OB(O)COC(=[OH+])OCS: O; 8.649
O=C(OC[SH2+])OCB(O)O: S; 8.162
O=C(OCS)[OH+]CB(O)O: O; 7.951
O=C(OCB(O)O)[OH+]CS: O; 7.767
O=C(OCS)OCB(O)[OH2+]: O; 7.720

O=C(OCS)OCCl:

[OH+]=C(OCS)OCCl: O; 8.308
O=C(OC[SH2+])OCCl: S; 7.858
O=C(OCCl)[OH+]CS: O; 7.445
O=C(OCS)[OH+]CCl: O; 7.356

O=C(OCc1ccc(F)cc1)OCc1ccco1:

[OH+]=C(OCc1ccc(F)cc1)OCc1ccco1: O; 8.898
O=C(OCc1ccc(F)cc1)[OH+]Cc1ccco1: O; 8.056
O=C(OCc1ccco1)[OH+]Cc1ccc(F)cc1: O; 8.045

O=C(OCc1ccncc1)OCc1cccs1:

O=C(OCc1cc[nH+]cc1)OCc1cccs1: N; 9.909
[OH+]=C(OCc1ccncc1)OCc1cccs1: O; 8.814
O=C(OCc1cccs1)[OH+]Cc1ccncc1: O; 7.957

O=CCOC(=O)OCC1CC1:

O=CCOC(=[OH+])OCC1CC1: O; 8.758
O=CCOC(=O)[OH+]CC1CC1: O; 7.997
O=CC[OH+]C(=O)OCC1CC1: O; 7.976

O=CCOC(=O)OCC1CO1:

O=CCOC(=[OH+])OCC1CO1: O; 9.051
O=CCOC(=O)OCC1C[OH+]1: O; 9.044
O=C(OCC=[OH+])OCC1CO1: O; 8.760
O=CC[OH+]C(=O)OCC1CO1: O; 7.973

C#CCCOC=O:

C#CCCOC=[OH+]: O; 8.349
C#CCC[OH+]C=O: O; 7.552

CC(=O)NCOC=O:

CC(=[OH+])NCOC=O: O; 9.183

CC(C)(C)COC=O:

CC(C)(C)COC=[OH+]: O; 8.377
CC(C)(C)C[OH+]C=O: O; 7.611